## Geometry (calculated, gas phase, Å, at the energy minimum)

### CSc1cnc(F)cn1, C5H5FN2S

Rotational constants (GHz): 4.325, 0.801, 0.679

14
C5H5FN2S
C 2.5947 -0.6785 -0.2519
S 1.2176 -1.1572 -1.3011
C -0.1003 -0.3298 -0.4908
C -1.3927 -0.4626 -1.0154
N -2.4383 0.1367 -0.4562
C -2.1811 0.8545 0.6120
F -3.2142 1.4652 1.1872
C -0.9174 1.0054 1.1559
N 0.1330 0.4045 0.5946
H 3.4704 -1.1550 -0.6851
H 2.4409 -1.0307 0.7631
H 2.7172 0.3998 -0.2515
H -1.5768 -1.0601 -1.8982
H -0.7531 1.6078 2.0373

### Clc1cnc(Br)cn1, C4H2BrClN2

Rotational constants (GHz): 6.092, 0.466, 0.433

10
C4H2BrClN2
Cl -0.7447 -2.4920 -1.5980
C -0.3370 -1.0734 -0.7109
C 0.3746 -1.1958 0.4801
N 0.7085 -0.1180 1.1867
C 0.3289 1.0467 0.6955
Br 0.7860 2.5999 1.6570
C -0.3853 1.1692 -0.4935
N -0.7187 0.0916 -1.2013
H 0.6735 -2.1624 0.8588
H -0.6857 2.1343 -0.8745

### Clc1cnccn1, C4H3ClN2

Rotational constants (GHz): 6.089, 1.673, 1.313

10
C4H3ClN2
Cl 1.5711 2.4843 -0.4512
C 0.6557 1.0400 -0.2194
C 0.4715 0.5575 1.0786
N -0.2275 -0.5477 1.3019
C -0.7340 -1.1591 0.2263
C -0.5389 -0.6670 -1.0546
N 0.1641 0.4471 -1.2868
H 0.8952 1.0750 1.9273
H -1.3060 -2.0601 0.3959
H -0.9512 -1.1701 -1.9179

### FC(F)(F)c1cnc(S)cn1, C5H3F3N2S

Rotational constants (GHz): 2.923, 0.474, 0.439

14
C5H3F3N2S
F 0.2341 3.1128 -0.1826
C -0.7393 2.2205 -0.3589
F -1.2260 2.3941 -1.5873
F -1.7161 2.5111 0.5076
C -0.2421 0.8140 -0.1572
C -0.7717 -0.0211 0.8090
N -0.3218 -1.2710 0.9747
C 0.6540 -1.6593 0.1648
S 1.2999 -3.2819 0.3123
C 1.1894 -0.8034 -0.8153
N 0.7422 0.4277 -0.9749
H -1.5649 0.3051 1.4645
H 0.4762 -3.6145 1.3117
H 1.9860 -1.1342 -1.4685

### Fc1cnc(Br)cn1, C4H2BrFN2

Rotational constants (GHz): 6.091, 0.655, 0.591

10
C4H2BrFN2
F -2.4655 0.7527 0.7461
C -1.2532 0.3664 0.3688
C -0.1454 1.0162 0.9010
N 1.0789 0.6501 0.5329
C 1.1616 -0.3383 -0.3412
Br 2.8782 -0.8786 -0.8968
C 0.0442 -0.9828 -0.8608
N -1.1846 -0.6158 -0.4922
H -0.2511 1.8208 1.6136
H 0.1369 -1.7907 -1.5713

### N#Cc1cnc(Br)cn1, C5H2BrN3

Rotational constants (GHz): 6.052, 0.490, 0.453

11
C5H2BrN3
N 1.4257 -3.1824 -0.8941
C 0.9398 -2.1633 -0.6410
C 0.3758 -0.8905 -0.2780
C 0.9234 -0.1631 0.7726
N 0.4192 1.0191 1.1358
C -0.6147 1.4436 0.4414
Br -1.3696 3.1007 0.9069
C -1.1734 0.7205 -0.6206
N -0.6768 -0.4514 -0.9817
H 1.7734 -0.5341 1.3273
H -2.0229 1.1010 -1.1686